Bonds broken and formed, computed (gas phase, 298.15 K, bond dissociation enthalpies in kcal/mol, machine-learned potential, ±0.5 kcal/mol):

Nc1cccc(C=O)c1 + chlorine (ClCl) -> Nc1ccc(Cl)c(C=O)c1 + hydrogen chloride (Cl)
Broken: C-H in Nc1cccc(C=O)c1 114.4, Cl-Cl in chlorine (ClCl) 57.8
Formed: C-Cl in Nc1ccc(Cl)c(C=O)c1 96.3, H-Cl in hydrogen chloride (Cl) 103.0
ΔH = 172.2 - 199.3 = -27.1 kcal/mol